**Conformers of CC(C)(C)c1cc(S)nc(-c2ccccc2)n1 (calculated, isolated molecules, atoms numbered as in the SMILES, hydrogens last, machine-learned potential, ±0.4 kJ/mol)**

conformer  shape                                                       ΔE (kJ/mol)
1          C1-C2-C5-C6 0°; C6-C7-S8-H28 -180°; N9-C10-C11-C12 3°       0.0
2          C1-C2-C5-C6 0°; C6-C7-S8-H28 0°; N9-C10-C11-C12 1°          3.4
3          C1-C2-C5-C6 -180°; C6-C7-S8-H28 180°; N9-C10-C11-C12 -180°  4.2
4          C1-C2-C5-C6 -177°; C6-C7-S8-H28 1°; N9-C10-C11-C12 0°       7.7